# Computed conformers (isolated molecules, atoms numbered as in the SMILES, hydrogens last, ±0.4 kJ/mol)

## COc1ccc([C@H](CC(F)(F)F)OC(C)=O)cc1

conformer: shape | ΔE (kJ/mol)
- 1: C1-O2-C3-C4 179°; C5-C6-C7-C8 61°; C6-C7-C8-C9 167°; C7-C8-C9-F10 -56°; C6-C7-O13-C14 -83° | 0.0
- 2: C1-O2-C3-C4 0°; C5-C6-C7-C8 -125°; C6-C7-C8-C9 69°; C7-C8-C9-F10 -67°; C6-C7-O13-C14 -80° | 2.1
- 3: C1-O2-C3-C4 0°; C5-C6-C7-C8 -113°; C6-C7-C8-C9 64°; C7-C8-C9-F10 50°; C6-C7-O13-C14 -155° | 3.0
- 4: C1-O2-C3-C4 0°; C5-C6-C7-C8 66°; C6-C7-C8-C9 67°; C7-C8-C9-F10 52°; C6-C7-O13-C14 -155° | 4.1
- 5: C1-O2-C3-C4 -1°; C5-C6-C7-C8 105°; C6-C7-C8-C9 -72°; C7-C8-C9-F10 -68°; C6-C7-O13-C14 -161° | 7.3

## COc1ccc([C@H](C[C@H]2CO2)OC(C)=O)cc1

- 1: C1-O2-C3-C4 0°; C5-C6-C7-C8 -121°; C6-C7-C8-C9 175°; C7-C8-C9-C10 -142°; C6-C7-O12-C13 -78° | 0.0
- 2: C1-O2-C3-C4 180°; C5-C6-C7-C8 66°; C6-C7-C8-C9 178°; C7-C8-C9-C10 94°; C6-C7-O12-C13 -139° | 2.6
- 3: C1-O2-C3-C4 1°; C5-C6-C7-C8 -112°; C6-C7-C8-C9 64°; C7-C8-C9-C10 90°; C6-C7-O12-C13 -154° | 2.8
- 4: C1-O2-C3-C4 0°; C5-C6-C7-C8 90°; C6-C7-C8-C9 -60°; C7-C8-C9-C10 93°; C6-C7-O12-C13 -80° | 3.7
- 5: C1-O2-C3-C4 -179°; C5-C6-C7-C8 71°; C6-C7-C8-C9 68°; C7-C8-C9-C10 -150°; C6-C7-O12-C13 -154° | 6.1

## COc1ccc([C@H](C[C@@H]2CO2)OC(C)=O)cc1

- 1: C1-O2-C3-C4 -180°; C5-C6-C7-C8 -113°; C6-C7-C8-C9 61°; C7-C8-C9-C10 141°; C6-C7-O12-C13 -77° | 0.0
- 2: C1-O2-C3-C4 -180°; C5-C6-C7-C8 -103°; C6-C7-C8-C9 -179°; C7-C8-C9-C10 151°; C6-C7-O12-C13 -144° | 0.1
- 3: C1-O2-C3-C4 -1°; C5-C6-C7-C8 -119°; C6-C7-C8-C9 65°; C7-C8-C9-C10 -94°; C6-C7-O12-C13 -80° | 0.3
- 4: C1-O2-C3-C4 -1°; C5-C6-C7-C8 -102°; C6-C7-C8-C9 58°; C7-C8-C9-C10 133°; C6-C7-O12-C13 -155° | 0.8
- 5: C1-O2-C3-C4 1°; C5-C6-C7-C8 -105°; C6-C7-C8-C9 66°; C7-C8-C9-C10 -91°; C6-C7-O12-C13 -154° | 1.5

## COc1ccc([C@H](CCCl)OC(C)=O)cc1

- 1: C1-O2-C3-C4 180°; C5-C6-C7-C8 64°; C6-C7-C8-C9 179°; C7-C8-C9-Cl10 -64°; C6-C7-O11-C12 -78° | 0.0
- 2: C1-O2-C3-C4 -178°; C5-C6-C7-C8 -116°; C6-C7-C8-C9 -179°; C7-C8-C9-Cl10 -63°; C6-C7-O11-C12 -79° | 1.2
- 3: C1-O2-C3-C4 -1°; C5-C6-C7-C8 -109°; C6-C7-C8-C9 57°; C7-C8-C9-Cl10 62°; C6-C7-O11-C12 -153° | 1.8
- 4: C1-O2-C3-C4 -179°; C5-C6-C7-C8 -123°; C6-C7-C8-C9 61°; C7-C8-C9-Cl10 177°; C6-C7-O11-C12 -80° | 3.9
- 5: C1-O2-C3-C4 0°; C5-C6-C7-C8 68°; C6-C7-C8-C9 177°; C7-C8-C9-Cl10 -179°; C6-C7-O11-C12 -136° | 5.6